# Electron affinities of radicals, computed (isolated molecules, 298.15 K, from a machine-learned potential, ±2 kJ/mol)

radical,anion,electron affinity (kJ/mol)
[CH2]C(=O)c1ccc2nc(C=C)[nH]c2c1,C=Cc1nc2ccc(C([CH2-])=O)cc2[nH]1,207
CC[N]C(=O)OCSC,CC[N-]C(=O)OCSC,282
C=CC1=Nc2ccc(C(C)=O)cc2[N]1,C=Cc1nc2ccc(C(C)=O)cc2[n-]1,336